Geometry of C/N=C(/CN)CB(O)O, C4H11BN2O2, calculated (gas phase, Å, at the energy minimum)

Rotational constants (GHz): 2.276, 1.035, 0.840

20
C/N=C(/CN)CB(O)O C4H11BN2O2
H 0.9264 0.0717 -2.4755
H 3.0618 0.0230 -0.4924
H -1.8143 -0.5008 -0.3868
H -0.3200 2.7072 1.7191
O -0.1075 2.0491 1.0532
C -0.2501 -1.8764 1.1949
H -1.0792 -2.3752 0.6860
O -2.4063 1.6785 1.2184
N 0.7069 -1.3291 0.2466
B -1.2061 1.3606 0.6480
N 2.6798 -0.2330 -1.3945
H 2.6632 -1.2459 -1.3799
C -1.0397 0.2630 -0.4797
H -0.6701 -1.1042 1.8462
H 1.3027 1.3254 -1.3210
H 0.2497 -2.6095 1.8214
C 1.3147 0.2425 -1.4665
H -1.2053 0.7642 -1.4390
C 0.3300 -0.3645 -0.4915
H -3.1367 1.1534 0.8931